Electron affinities of radicals (calculated, isolated molecules, 298.15 K, machine-learned potential, ±0.03 eV)

radical: anion, electron affinity (eV)
N#Cc1cccc(C=CC[O])c1: N#Cc1cccc(C=CC[O-])c1, 2.488
[NH]C(=O)CC=Cc1cccc(-c2ccccc2)c1: [NH-]C(=O)CC=Cc1cccc(-c2ccccc2)c1, 3.271
NC(=O)[CH]C=Cc1cccc(-c2ccccc2)c1: NC(=O)[CH-]C=Cc1cccc(-c2ccccc2)c1, 1.905
[NH]C(=O)CC=Cc1cccc(C(=O)O)c1: [NH-]C(=O)CC=Cc1cccc(C(=O)O)c1, 3.177
NC(=O)[CH]C=Cc1cccc(C(=O)O)c1: NC(=O)[CH-]C=Cc1cccc(C(=O)O)c1, 2.106
NC(=O)CC=Cc1cccc(C([O])=O)c1: NC(=O)CC=Cc1cccc(C(=O)[O-])c1, 4.168
[NH]C(=O)CC=Cc1cccc(C(F)(F)F)c1: [NH-]C(=O)CC=Cc1cccc(C(F)(F)F)c1, 3.219
NC(=O)[CH]C=Cc1cccc(C(F)(F)F)c1: NC(=O)[CH-]C=Cc1cccc(C(F)(F)F)c1, 2.185
[NH]C(=O)CC=Cc1cccc(C(N)=O)c1: [NH-]C(=O)CC=Cc1cccc(C(N)=O)c1, 3.724
NC(=O)[CH]C=Cc1cccc(C(N)=O)c1: NC(=O)[CH-]C=Cc1cccc(C(N)=O)c1, 2.007
[NH]C(=O)c1cccc(C=CCC(N)=O)c1: [NH-]C(=O)c1cccc(C=CCC(N)=O)c1, 3.293
[NH]C(=O)CC=Cc1cccc(CO)c1: [NH-]C(=O)CC=Cc1cccc(CO)c1, 3.323
NC(=O)[CH]C=Cc1cccc(CO)c1: NC(=O)[CH-]C=Cc1cccc(CO)c1, 1.944
NC(=O)CC=Cc1cccc(C[O])c1: NC(=O)CC=Cc1cccc(C[O-])c1, 3.027
[NH]C(=O)CC=Cc1cccc(N)c1: [NH-]C(=O)CC=Cc1cccc(N)c1, 3.148
NC(=O)[CH]C=Cc1cccc(N)c1: NC(=O)[CH-]C=Cc1cccc(N)c1, 1.770
[NH]c1cccc(C=CCC(N)=O)c1: [NH-]c1cccc(C=CCC(N)=O)c1, 1.984